Acidities (calculated, gas phase, 298.15 K, from a machine-learned potential, ±2 kJ/mol):

**C=C(NC)c1ccns1**

ion formed: atom | deprotonation enthalpy (kJ/mol)
C=C([N-]C)c1ccns1: N | 1492

**CC(=O)N(C)CC(N)=O**

CC(=O)N(C)CC([NH-])=O: N | 1473
CC(=O)N(C)[CH-]C(N)=O: C | 1517
[CH2-]C(=O)N(C)CC(N)=O: C | 1522